**Conformers, calculated (isolated molecules, atoms numbered as in the SMILES, hydrogens last, ±0.1 kcal/mol)**

**N[C@@H](Cc1ccccc1)C(=O)OCCO**

| conformer | shape | relative energy (kcal/mol) |
| --- | --- | --- |
| 1 | H16-N1-C2-C3 178°; N1-C2-C3-C4 64°; C2-C3-C4-C5 90°; N1-C2-C10-O11 161°; C2-C10-O12-C13 -177° | 0.00 |
| 2 | H16-N1-C2-C3 -64°; N1-C2-C3-C4 65°; C2-C3-C4-C5 90°; N1-C2-C10-O11 174°; C2-C10-O12-C13 180°; hydrogen bond O15-H···O11 1.91 Å | 0.09 |
| 3 | H16-N1-C2-C3 178°; N1-C2-C3-C4 64°; C2-C3-C4-C5 -89°; N1-C2-C10-O11 172°; C2-C10-O12-C13 -172°; hydrogen bond O15-H···O11 1.90 Å | 0.82 |
| 4 | H16-N1-C2-C3 60°; N1-C2-C3-C4 -64°; C2-C3-C4-C5 -80°; N1-C2-C10-O11 -136°; C2-C10-O12-C13 174°; hydrogen bond O15-H···O11 1.93 Å | 2.12 |
| 5 | H16-N1-C2-C3 -180°; N1-C2-C3-C4 63°; C2-C3-C4-C5 90°; N1-C2-C10-O11 -1°; C2-C10-O12-C13 -179° | 2.56 |

**N[C@@H](Cl)C(=O)OCBr**

| conformer | shape | relative energy (kcal/mol) |
| --- | --- | --- |
| 1 | H9-N1-C2-Cl3 57°; N1-C2-C4-O5 -28°; C2-C4-O6-C7 178°; C4-O6-C7-Br8 85° | 0.00 |
| 2 | H9-N1-C2-Cl3 57°; N1-C2-C4-O5 -30°; C2-C4-O6-C7 176°; C4-O6-C7-Br8 -179° | 1.89 |
| 3 | H9-N1-C2-Cl3 62°; N1-C2-C4-O5 138°; C2-C4-O6-C7 -178°; C4-O6-C7-Br8 -176° | 2.59 |
| 4 | H9-N1-C2-Cl3 -92°; N1-C2-C4-O5 -20°; C2-C4-O6-C7 179°; C4-O6-C7-Br8 85° | 3.46 |
| 5 | H9-N1-C2-Cl3 131°; N1-C2-C4-O5 -17°; C2-C4-O6-C7 178°; C4-O6-C7-Br8 85° | 3.46 |

**N[C@@H](Cl)C(=O)OCC=O**

| conformer | shape | relative energy (kcal/mol) |
| --- | --- | --- |
| 1 | H10-N1-C2-Cl3 -71°; N1-C2-C4-O5 -28°; C2-C4-O6-C7 -179°; C4-O6-C7-C8 77°; O6-C7-C8-O9 0° | 0.00 |
| 2 | H10-N1-C2-Cl3 56°; N1-C2-C4-O5 -29°; C2-C4-O6-C7 175°; C4-O6-C7-C8 180°; O6-C7-C8-O9 177° | 0.86 |
| 3 | H10-N1-C2-Cl3 -62°; N1-C2-C4-O5 137°; C2-C4-O6-C7 -177°; C4-O6-C7-C8 -70°; O6-C7-C8-O9 178° | 1.14 |
| 4 | H10-N1-C2-Cl3 -69°; N1-C2-C4-O5 -31°; C2-C4-O6-C7 176°; C4-O6-C7-C8 178°; O6-C7-C8-O9 -2° | 1.62 |
| 5 | H10-N1-C2-Cl3 61°; N1-C2-C4-O5 138°; C2-C4-O6-C7 -178°; C4-O6-C7-C8 -176°; O6-C7-C8-O9 2° | 1.96 |

**N[C@@H](Cl)C(=O)OCCl**

| conformer | shape | relative energy (kcal/mol) |
| --- | --- | --- |
| 1 | H9-N1-C2-Cl3 -69°; N1-C2-C4-O5 -30°; C2-C4-O6-C7 176°; C4-O6-C7-Cl8 -179° | 0.00 |
| 2 | H9-N1-C2-Cl3 -63°; N1-C2-C4-O5 138°; C2-C4-O6-C7 -178°; C4-O6-C7-Cl8 -176° | 0.73 |
| 3 | H9-N1-C2-Cl3 143°; N1-C2-C4-O5 -20°; C2-C4-O6-C7 179°; C4-O6-C7-Cl8 85° | 1.92 |
| 4 | H9-N1-C2-Cl3 134°; N1-C2-C4-O5 -19°; C2-C4-O6-C7 176°; C4-O6-C7-Cl8 180° | 3.75 |

**N[C@@H](Cl)C(=O)OCF**

| conformer | shape | relative energy (kcal/mol) |
| --- | --- | --- |
| 1 | H9-N1-C2-Cl3 57°; N1-C2-C4-O5 -28°; C2-C4-O6-C7 177°; C4-O6-C7-F8 85° | 0.00 |
| 2 | H9-N1-C2-Cl3 62°; N1-C2-C4-O5 136°; C2-C4-O6-C7 -179°; C4-O6-C7-F8 -85° | 0.88 |
| 3 | H9-N1-C2-Cl3 62°; N1-C2-C4-O5 138°; C2-C4-O6-C7 -178°; C4-O6-C7-F8 -176° | 2.23 |
| 4 | H9-N1-C2-Cl3 141°; N1-C2-C4-O5 -20°; C2-C4-O6-C7 179°; C4-O6-C7-F8 83° | 3.49 |

**N[C@@H](Cl)C(=O)OCc1ccccc1**

| conformer | shape | relative energy (kcal/mol) |
| --- | --- | --- |
| 1 | H14-N1-C2-Cl3 -70°; N1-C2-C4-O5 -30°; C2-C4-O6-C7 173°; C4-O6-C7-C8 -82°; O6-C7-C8-C9 101° | 0.00 |
| 2 | H14-N1-C2-Cl3 -71°; N1-C2-C4-O5 -29°; C2-C4-O6-C7 177°; C4-O6-C7-C8 90°; O6-C7-C8-C9 90° | 0.16 |
| 3 | H14-N1-C2-Cl3 -71°; N1-C2-C4-O5 -30°; C2-C4-O6-C7 176°; C4-O6-C7-C8 -177°; O6-C7-C8-C9 82° | 0.55 |
| 4 | H14-N1-C2-Cl3 -64°; N1-C2-C4-O5 135°; C2-C4-O6-C7 179°; C4-O6-C7-C8 -85°; O6-C7-C8-C9 99° | 1.10 |
| 5 | H14-N1-C2-Cl3 -64°; N1-C2-C4-O5 138°; C2-C4-O6-C7 -178°; C4-O6-C7-C8 -177°; O6-C7-C8-C9 -94° | 1.37 |